# Effects of one substituent, calculated (isolated molecules, 298.15 K, ±0.5 kcal/mol)

## Bond dissociation enthalpy

substituent: molecule | product | bond dissociation enthalpy (kcal/mol)
- 4-cyanophenyl: CC(C)CCc1ccc(C#N)cc1 | [CH2]C(C)C + [CH2]c1ccc(C#N)cc1 | 76.9
- phenyl: CC(C)CCc1ccccc1 | [CH2]C(C)C + [CH2]c1ccccc1 | 77.2
- dimethylamino: CC(C)CCN(C)C | [CH2]C(C)C + [CH2]N(C)C | 80.9
- cyclopropyl: CC(C)CCC1CC1 | [CH2]C(C)C + [CH2]C1CC1 | 86.0
- methyl: CCCC(C)C | [CH2]C + [CH2]C(C)C | 88.2
- hydroxymethyl: CC(C)CCCO | [CH2]C(C)C + [CH2]CO | 88.8
- H: CCC(C)C | [CH3] + [CH2]C(C)C | 89.2
- acetoxy: CC(=O)OCCC(C)C | [CH2]OC(C)=O + [CH2]C(C)C | 89.4
- methoxymethyl: COCCCC(C)C | [CH2]COC + [CH2]C(C)C | 89.6
- propargyl: C#CCCCC(C)C | C#CC[CH2] + [CH2]C(C)C | 89.8
- nitro: CC(C)CC[N+](=O)[O-] | [CH2]C(C)C + [CH2][N+](=O)[O-] | 91.2
- fluoro: CC(C)CCF | [CH2]C(C)C + [CH2]F | 91.2

- phenyl: O=CCS(=O)(=O)NCc1ccccc1 | [NH]S(=O)(=O)CC=O + [CH2]c1ccccc1 | 79.4
- acetyl: CC(=O)CNS(=O)(=O)CC=O | [CH2]C(C)=O + [NH]S(=O)(=O)CC=O | 85.8
- carboxy: O=CCS(=O)(=O)NCC(=O)O | [NH]S(=O)(=O)CC=O + [CH2]C(=O)O | 86.2
- amino: NCNS(=O)(=O)CC=O | [CH2]N + [NH]S(=O)(=O)CC=O | 86.5
- carbamoyl: NC(=O)CNS(=O)(=O)CC=O | [CH2]C(N)=O + [NH]S(=O)(=O)CC=O | 87.9
- H: CNS(=O)(=O)CC=O | [CH3] + [NH]S(=O)(=O)CC=O | 89.4
- chloro: O=CCS(=O)(=O)NCCl | [NH]S(=O)(=O)CC=O + [CH2]Cl | 90.3
- ethyl: CCCNS(=O)(=O)CC=O | [CH2]CC + [NH]S(=O)(=O)CC=O | 90.9
- isopropyl: CC(C)CNS(=O)(=O)CC=O | [CH2]C(C)C + [NH]S(=O)(=O)CC=O | 91.4
- hydroxy: O=CCS(=O)(=O)NCO | [NH]S(=O)(=O)CC=O + [CH2]O | 92.8
- aminomethyl: NCCNS(=O)(=O)CC=O | [CH2]CN + [NH]S(=O)(=O)CC=O | 93.5
- acetoxy: CC(=O)OCNS(=O)(=O)CC=O | [CH2]OC(C)=O + [NH]S(=O)(=O)CC=O | 94.7

## Proton affinity

substituent: molecule | product | proton affinity (kcal/mol)
- H: O=CC(=O)Cl | O=C(Cl)C=[OH+] | 164.6
- methylsulfonyl: CS(=O)(=O)C(=O)C(=O)Cl | CS(=O)(=O)C(=[OH+])C(=O)Cl | 164.6
- chloromethyl: O=C(Cl)C(=O)CCl | O=C(Cl)C(=[OH+])CCl | 173.5
- tert-butyl: CC(C)(C)C(=O)C(=O)Cl | CC(C)(C)C(=[OH+])C(=O)Cl | 182.9
- 4-(trifluoromethyl)phenyl: O=C(Cl)C(=O)c1ccc(C(F)(F)F)cc1 | O=C(Cl)C(=[OH+])c1ccc(C(F)(F)F)cc1 | 184.2
- methoxy: COC(=O)C(=O)Cl | COC(=[OH+])C(=O)Cl | 184.7